**Conformers (calculated, gas phase, atoms numbered as in the SMILES, hydrogens last, machine-learned potential, ±0.1 kcal/mol)**

FCCSSCBr

{"conformer": "1", "shape": "F1-C2-C3-S4 64°; C2-C3-S4-S5 64°; C3-S4-S5-C6 91°; S4-S5-C6-Br7 -78°", "energy_above_the_lowest_kcal_per_mol": 0.00}
{"conformer": "2", "shape": "F1-C2-C3-S4 -63°; C2-C3-S4-S5 -124°; C3-S4-S5-C6 91°; S4-S5-C6-Br7 -75°", "energy_above_the_lowest_kcal_per_mol": 0.77}
{"conformer": "3", "shape": "F1-C2-C3-S4 -179°; C2-C3-S4-S5 71°; C3-S4-S5-C6 87°; S4-S5-C6-Br7 70°", "energy_above_the_lowest_kcal_per_mol": 0.81}
{"conformer": "4", "shape": "F1-C2-C3-S4 59°; C2-C3-S4-S5 54°; C3-S4-S5-C6 -94°; S4-S5-C6-Br7 177°", "energy_above_the_lowest_kcal_per_mol": 1.00}
{"conformer": "5", "shape": "F1-C2-C3-S4 -68°; C2-C3-S4-S5 94°; C3-S4-S5-C6 -91°; S4-S5-C6-Br7 -175°", "energy_above_the_lowest_kcal_per_mol": 1.21}

FCCSSCC1CCC1

{"conformer": "1", "shape": "F1-C2-C3-S4 -179°; C2-C3-S4-S5 68°; C3-S4-S5-C6 93°; S4-S5-C6-C7 -68°; S5-C6-C7-C8 -167°", "energy_above_the_lowest_kcal_per_mol": 0.00}
{"conformer": "2", "shape": "F1-C2-C3-S4 177°; C2-C3-S4-S5 -71°; C3-S4-S5-C6 -86°; S4-S5-C6-C7 -69°; S5-C6-C7-C8 -169°", "energy_above_the_lowest_kcal_per_mol": 0.92}
{"conformer": "3", "shape": "F1-C2-C3-S4 -177°; C2-C3-S4-S5 73°; C3-S4-S5-C6 87°; S4-S5-C6-C7 -175°; S5-C6-C7-C8 174°", "energy_above_the_lowest_kcal_per_mol": 0.94}
{"conformer": "4", "shape": "F1-C2-C3-S4 178°; C2-C3-S4-S5 -72°; C3-S4-S5-C6 -85°; S4-S5-C6-C7 -177°; S5-C6-C7-C8 173°", "energy_above_the_lowest_kcal_per_mol": 0.96}
{"conformer": "5", "shape": "F1-C2-C3-S4 -60°; C2-C3-S4-S5 -56°; C3-S4-S5-C6 95°; S4-S5-C6-C7 71°; S5-C6-C7-C8 71°", "energy_above_the_lowest_kcal_per_mol": 1.31}